Proton affinities, computed (isolated molecules, 298.15 K, from a machine-learned potential, ±0.5 kcal/mol):

CSC1CC(C(F)(F)F)C(=O)O1:

ion formed	atom	proton affinity (kcal/mol)
CSC1CC(C(F)(F)F)C(=[OH+])O1	O	195.4
C[SH+]C1CC(C(F)(F)F)C(=O)O1	S	187.3

O=C(OC1CCC2CCCC2C1)c1cccc2nnccc12:

ion formed	atom	proton affinity (kcal/mol)
O=C(OC1CCC2CCCC2C1)c1cccc2n[nH+]ccc12	N	228.2
O=C(OC1CCC2CCCC2C1)c1cccc2[nH+]nccc12	N	226.3
[OH+]=C(OC1CCC2CCCC2C1)c1cccc2nnccc12	O	201.8
O=C([OH+]C1CCC2CCCC2C1)c1cccc2nnccc12	O	185.9

C=CCC1C=COC1:

ion formed	atom	proton affinity (kcal/mol)
C=CCC1C=C[OH+]C1	O	193.6